Computed vibrations (isolated molecules, harmonic):

O=C(COC(F)(F)F)Nc1ncc(/C=C\OC(F)(F)F)nn1, C9H6F6N4O3

Harmonic vibrations (cm^-1): 8, 18, 21, 38, 44, 51, 65, 73, 97, 137, 139, 178, 180, 232, 260, 284, 311, 381, 387, 435, 440, 444, 462, 504, 542, 571, 579, 592, 595, 627, 629, 648, 655, 677, 685, 712, 766, 783, 814, 827, 856, 914, 939, 944, 960, 986, 1024, 1068, 1084, 1130, 1133, 1191, 1229, 1236, 1247, 1267, 1274, 1279, 1283, 1312, 1322, 1339, 1370, 1431, 1452, 1469, 1472, 1524, 1572, 1621, 1726, 1796, 3081, 3134, 3210, 3226, 3233, 3595
Zero-point energy: 4.700 eV
Entropy at 298.15 K (vibrations below 60 cm^-1 counted as 60): 617.0 J/(mol K)
Rotational constants (GHz): 0.841, 0.076, 0.072

C/N=C(\CF)Cc1ccc(N)cc1, C10H13FN2

Harmonic vibrations (cm^-1): 29, 50, 57, 74, 110, 143, 212, 248, 266, 270, 330, 353, 401, 416, 435, 497, 505, 558, 600, 644, 652, 725, 782, 799, 831, 844, 856, 929, 956, 975, 1017, 1035, 1048, 1087, 1092, 1099, 1139, 1145, 1198, 1199, 1226, 1281, 1298, 1304, 1322, 1349, 1361, 1396, 1435, 1472, 1479, 1488, 1496, 1523, 1557, 1634, 1657, 1674, 1713, 3008, 3048, 3070, 3071, 3105, 3127, 3134, 3166, 3169, 3182, 3190, 3564, 3666
Zero-point energy: 5.875 eV
Entropy at 298.15 K (vibrations below 60 cm^-1 counted as 60): 477.5 J/(mol K)
Rotational constants (GHz): 1.500, 0.440, 0.386

N#Cc1cnnnc1N(O)CN, C5H6N6O

Harmonic vibrations (cm^-1): 56, 89, 108, 143, 169, 216, 252, 338, 342, 370, 407, 424, 477, 525, 551, 580, 619, 636, 729, 805, 812, 860, 896, 968, 997, 1033, 1072, 1116, 1149, 1209, 1250, 1320, 1347, 1384, 1399, 1408, 1448, 1483, 1571, 1593, 1665, 2281, 3106, 3170, 3206, 3529, 3624, 3790
Zero-point energy: 3.504 eV
Entropy at 298.15 K (vibrations below 60 cm^-1 counted as 60): 428.1 J/(mol K)
Rotational constants (GHz): 1.233, 0.970, 0.574

CP(C)(=O)c1cccc(CCc2ccccc2)c1, C16H19OP

Harmonic vibrations (cm^-1): 18, 33, 39, 55, 87, 94, 124, 152, 181, 206, 233, 236, 247, 267, 299, 349, 353, 364, 400, 410, 444, 454, 498, 523, 554, 612, 628, 681, 712, 716, 724, 743, 762, 778, 809, 836, 853, 860, 869, 902, 915, 924, 946, 952, 959, 971, 988, 1005, 1007, 1015, 1019, 1025, 1050, 1095, 1109, 1137, 1164, 1175, 1187, 1199, 1223, 1231, 1241, 1258, 1313, 1323, 1328, 1334, 1345, 1348, 1368, 1378, 1451, 1453, 1458, 1462, 1474, 1487, 1490, 1497, 1514, 1533, 1624, 1632, 1646, 1653, 3038, 3041, 3042, 3045, 3084, 3095, 3134, 3139, 3142, 3146, 3155, 3163, 3166, 3173, 3184, 3190, 3193, 3203, 3204
Zero-point energy: 8.403 eV
Entropy at 298.15 K (vibrations below 60 cm^-1 counted as 60): 561.8 J/(mol K)
Rotational constants (GHz): 0.516, 0.314, 0.234

C[C@H]1Cc2ncnc(/C(N)=N/O)c2[C@H]1C(N)=O, C10H13N5O2

Harmonic vibrations (cm^-1): 43, 62, 82, 113, 131, 148, 188, 217, 228, 248, 263, 299, 320, 341, 354, 360, 382, 391, 451, 491, 510, 528, 554, 565, 606, 617, 637, 665, 693, 706, 754, 799, 812, 859, 897, 908, 927, 962, 974, 979, 982, 1065, 1107, 1135, 1142, 1147, 1173, 1187, 1215, 1246, 1253, 1278, 1293, 1331, 1343, 1357, 1387, 1397, 1408, 1417, 1452, 1470, 1490, 1502, 1518, 1587, 1605, 1622, 1638, 1710, 1760, 3018, 3039, 3063, 3105, 3106, 3120, 3146, 3193, 3499, 3593, 3671, 3736, 3853
Zero-point energy: 6.535 eV
Entropy at 298.15 K (vibrations below 60 cm^-1 counted as 60): 512.8 J/(mol K)
Rotational constants (GHz): 0.652, 0.435, 0.303

C[C@H]1Cc2ncnc(/C(N)=N\O)c2[C@H]1C(N)=O, C10H13N5O2

Harmonic vibrations (cm^-1): 44, 53, 72, 92, 116, 138, 179, 205, 228, 240, 261, 274, 289, 332, 351, 378, 414, 432, 435, 450, 469, 502, 519, 572, 576, 615, 644, 662, 668, 707, 733, 790, 821, 854, 897, 904, 924, 943, 978, 982, 989, 1066, 1109, 1132, 1142, 1162, 1175, 1186, 1212, 1246, 1251, 1276, 1300, 1329, 1345, 1366, 1384, 1399, 1416, 1421, 1449, 1471, 1474, 1503, 1517, 1604, 1625, 1637, 1642, 1708, 1762, 3023, 3039, 3055, 3106, 3117, 3120, 3142, 3194, 3546, 3575, 3656, 3707, 3846
Zero-point energy: 6.519 eV
Entropy at 298.15 K (vibrations below 60 cm^-1 counted as 60): 519.9 J/(mol K)
Rotational constants (GHz): 0.641, 0.472, 0.355